Bond dissociation enthalpy by substituent, computed (gas phase, 298.15 K, from a machine-learned potential, ±0.4 kcal/mol)

substituent	molecule	product	bond dissociation enthalpy (kcal/mol)
fluoro	CP(C)C(Br)CF	CP(C)[C](Br)CF + [H]	94.6
4-pyridyl	CP(C)C(Br)Cc1ccncc1	CP(C)[C](Br)Cc1ccncc1 + [H]	93.6
isopropenyl	C=C(C)CC(Br)P(C)C	C=C(C)C[C](Br)P(C)C + [H]	93.9
difluoromethyl	CP(C)C(Br)CC(F)F	CP(C)[C](Br)CC(F)F + [H]	94.3
methyl	CCC(Br)P(C)C	CC[C](Br)P(C)C + [H]	94.3
hydroxy	CP(C)C(Br)CO	CP(C)[C](Br)CO + [H]	95.9
dihydroxyboryl	CP(C)C(Br)CB(O)O	CP(C)[C](Br)CB(O)O + [H]	93.4
H	CC(Br)P(C)C	C[C](Br)P(C)C + [H]	94.4

substituent	molecule	product	bond dissociation enthalpy (kcal/mol)
cyclopropyl	O=C(CC1CC1)C(F)(F)F	O=[C]C(F)(F)F + [CH2]C1CC1	85.6
methoxymethyl	COCCC(=O)C(F)(F)F	[CH2]COC + O=[C]C(F)(F)F	89.0
carboxy	O=C(O)CC(=O)C(F)(F)F	[CH2]C(=O)O + O=[C]C(F)(F)F	80.4
phenoxy	O=C(COc1ccccc1)C(F)(F)F	O=[C]C(F)(F)F + [CH2]Oc1ccccc1	81.7
dimethylphosphino	CP(C)CC(=O)C(F)(F)F	[CH2]P(C)C + O=[C]C(F)(F)F	84.1
formyl	O=CCC(=O)C(F)(F)F	[CH2]C=O + O=[C]C(F)(F)F	77.8
cyano	N#CCC(=O)C(F)(F)F	[CH2]C#N + O=[C]C(F)(F)F	75.7
H	CC(=O)C(F)(F)F	[CH3] + O=[C]C(F)(F)F	89.3

substituent	molecule	product	bond dissociation enthalpy (kcal/mol)
H	CC#CBr	[CH2]C#CBr + [H]	91.1
isopropenyl	C=C(C)CC#CBr	C=C(C)[CH]C#CBr + [H]	79.8
hydroxy	OCC#CBr	O[CH]C#CBr + [H]	83.4
ethyl	CCCC#CBr	CC[CH]C#CBr + [H]	89.0
acetamido	CC(=O)NCC#CBr	CC(=O)N[CH]C#CBr + [H]	81.8
propargyl	C#CCCC#CBr	C#CC[CH]C#CBr + [H]	89.9